Electron affinities of radicals (calculated, isolated molecules, 298.15 K, ±0.5 kcal/mol)

| radical | anion | electron affinity (kcal/mol) |
| --- | --- | --- |
| CC(C)C(C)CCC[NH] | CC(C)C(C)CCC[NH-] | 17.5 |
| CCC(=O)[CH]OC | CCC(=O)[CH-]OC | 33.1 |
| C[CH]C(=O)COC | C[CH-]C(=O)COC | 39.4 |
| [O]CC=NCCc1ccccc1 | [O-]CC=NCCc1ccccc1 | 49.3 |
| [NH]c1cnncc1CO | [NH-]c1cnncc1CO | 64.7 |
| Nc1cnncc1C[O] | Nc1cnncc1C[O-] | 69.2 |